A relaxed molecule: calculated positions (Å); atoms in the order of the SMILES, hydrogens last

**NCCC(=O)/N=C\C1CC1**

Bonds of each atom but hydrogen, with their lengths:
N1: C2 1.463, H11 1.011, H12 1.013
C2: N1 1.463, C3 1.516, H13 1.090, H14 1.094
C3: C2 1.516, C4 1.511, H15 1.093, H16 1.091
C4: C3 1.511, O5 1.211, N6 1.400
O5: C4 1.211
N6: C4 1.400, C7 1.272
C7: N6 1.272, C8 1.469, H17 1.091
C8: C7 1.469, C9 1.514, C10 1.513, H18 1.081
C9: C8 1.514, C10 1.489, H19 1.079, H20 1.080
C10: C8 1.513, C9 1.489, H21 1.080, H22 1.079

Angles: N1–C2–C3 110°, C2–C3–C4 112°, C3–C4–O5 124°, C3–C4–N6 114°, O5–C4–N6 122°, C4–N6–C7 120°, N6–C7–C8 127°, C7–C8–C9 117°, C7–C8–C10 117°, C9–C8–C10 59°, C8–C9–C10 60°, C8–C10–C9 61°

N6=C7 Z: C4 and C8 on the same side

22
NCCC(=O)/N=C\C1CC1
N 2.624 0.581 -0.176
C 2.588 -0.511 -1.149
C 1.210 -1.144 -1.156
C 0.135 -0.161 -1.556
O 0.368 0.923 -2.044
N -1.170 -0.643 -1.398
C -1.824 -0.383 -0.339
C -1.359 0.387 0.822
C -1.872 -0.039 2.181
C -2.386 1.214 1.563
H 3.581 0.849 0.012
H 2.167 1.389 -0.582
H 3.314 -1.265 -0.846
H 2.843 -0.192 -2.164
H 1.159 -1.988 -1.848
H 0.964 -1.529 -0.165
H -2.838 -0.779 -0.273
H -0.352 0.777 0.775
H -1.178 0.038 3.003
H -2.530 -0.895 2.212
H -3.392 1.211 1.171
H -2.050 2.161 1.956